Geometry and vibrations, calculated (isolated molecules, Å, at the energy minimum):

**C=CO[C@H](/C=C\C(=C)C)C1CC1, C11H16O**

Harmonic vibrations (cm^-1): 42, 65, 81, 97, 131, 170, 192, 238, 267, 288, 295, 333, 370, 436, 447, 510, 600, 617, 684, 708, 713, 780, 792, 810, 826, 831, 854, 915, 937, 962, 990, 995, 1007, 1012, 1023, 1032, 1054, 1067, 1073, 1089, 1146, 1171, 1204, 1232, 1242, 1271, 1340, 1348, 1350, 1374, 1400, 1410, 1436, 1451, 1470, 1473, 1496, 1514, 1517, 1652, 1675, 1699, 3037, 3102, 3106, 3128, 3142, 3146, 3147, 3152, 3170, 3176, 3178, 3200, 3233, 3238, 3245, 3270
Zero-point energy: 6.625 eV
Entropy at 298.15 K (vibrations below 60 cm^-1 counted as 60): 466.7 J/(mol K)
Rotational constants (GHz): 1.313, 0.604, 0.524

28
C=CO[C@H](/C=C\C(=C)C)C1CC1
C -1.0843 3.2757 0.5555
C -0.5354 2.7490 1.6529
O 0.0407 1.5376 1.8176
C 0.0669 0.6628 0.6783
C 0.2039 -0.7121 1.2569
C -0.2394 -1.8874 0.7850
C -1.0145 -2.2110 -0.4174
C -1.1943 -3.5071 -0.7186
C -1.6205 -1.1436 -1.2834
C 1.2053 1.0567 -0.2371
C 1.8279 0.0664 -1.1819
C 2.5987 0.5571 0.0105
H -1.5191 4.2592 0.6302
H -1.1188 2.7788 -0.4008
H -0.5140 3.2966 2.5847
H -0.8813 0.7709 0.1559
H 0.7674 -0.7289 2.1822
H 0.0203 -2.7586 1.3768
H -1.7567 -3.8073 -1.5913
H -0.7809 -4.2887 -0.0962
H -2.3351 -0.5440 -0.7184
H -2.1480 -1.5980 -2.1193
H -0.8638 -0.4685 -1.6823
H 1.1311 2.0716 -0.6016
H 2.1133 0.4222 -2.1600
H 1.4743 -0.9536 -1.1471
H 2.7436 -0.1417 0.8206
H 3.4128 1.2459 -0.1516

**C[C@H](C[Si](C)(C)CCl)[C@H]1OCC[C@H]1O, C10H21ClO2Si**

Harmonic vibrations (cm^-1): 36, 50, 64, 80, 106, 116, 134, 146, 148, 157, 165, 177, 200, 210, 222, 248, 264, 311, 322, 383, 425, 440, 458, 526, 594, 646, 655, 695, 695, 706, 741, 766, 772, 798, 814, 846, 862, 869, 876, 912, 923, 945, 996, 1026, 1055, 1074, 1102, 1106, 1141, 1148, 1175, 1209, 1211, 1219, 1234, 1242, 1281, 1289, 1294, 1305, 1324, 1333, 1359, 1367, 1392, 1410, 1424, 1428, 1444, 1450, 1460, 1463, 1468, 1473, 1488, 1503, 1509, 1540, 2961, 3007, 3026, 3027, 3028, 3035, 3052, 3062, 3065, 3074, 3086, 3104, 3108, 3108, 3110, 3111, 3114, 3116, 3136, 3150, 3752
Zero-point energy: 8.163 eV
Entropy at 298.15 K (vibrations below 60 cm^-1 counted as 60): 568.3 J/(mol K)
Rotational constants (GHz): 0.750, 0.401, 0.349

35
C[C@H](C[Si](C)(C)CCl)[C@H]1OCC[C@H]1O
C -1.0654 0.0197 2.5481
C -0.4650 0.0528 1.1467
C 0.3823 -1.2039 0.8540
Si 0.0772 -2.0196 -0.8030
C 1.3407 -3.3723 -1.0636
C -1.6508 -2.7193 -0.8422
C 0.2847 -0.8445 -2.2706
Cl -1.1115 0.2731 -2.4961
C 0.3681 1.3127 0.9892
O 1.1245 1.2584 -0.2260
C 1.3149 2.5827 -0.7423
C 0.6467 3.5268 0.2533
C -0.4060 2.6253 0.8875
O -1.5647 2.5197 0.0832
H -1.6869 0.8953 2.7365
H -1.6890 -0.8651 2.6713
H -0.2784 -0.0173 3.3040
H -1.2930 0.1144 0.4376
H 0.1602 -1.9737 1.6019
H 1.4472 -0.9807 0.9598
H 1.1589 -3.9129 -1.9933
H 1.3044 -4.0948 -0.2467
H 2.3531 -2.9676 -1.1017
H -1.7750 -3.4711 -0.0609
H -1.8651 -3.1926 -1.8015
H -2.3977 -1.9408 -0.6848
H 0.3604 -1.4033 -3.2023
H 1.1633 -0.2160 -2.1571
H 1.0631 1.3808 1.8390
H 2.3819 2.7722 -0.8549
H 0.8455 2.6325 -1.7273
H 1.3587 3.8529 1.0118
H 0.2000 4.4000 -0.2146
H -0.7369 2.9862 1.8589
H -1.3506 1.9901 -0.6942

**C[C@H](C[Si](C)(C)CCl)[C@H]1OCC[C@@H]1O, C10H21ClO2Si**

Harmonic vibrations (cm^-1): 30, 50, 62, 89, 102, 112, 129, 152, 167, 176, 191, 199, 207, 219, 235, 250, 279, 290, 330, 392, 412, 452, 473, 563, 598, 641, 656, 667, 692, 707, 716, 747, 759, 792, 816, 862, 866, 872, 879, 922, 947, 974, 987, 1017, 1028, 1062, 1095, 1122, 1130, 1142, 1150, 1190, 1206, 1225, 1228, 1253, 1278, 1291, 1296, 1308, 1324, 1341, 1357, 1375, 1384, 1398, 1412, 1438, 1448, 1453, 1461, 1463, 1469, 1474, 1480, 1504, 1511, 1526, 3007, 3008, 3023, 3025, 3026, 3029, 3033, 3051, 3059, 3071, 3075, 3104, 3109, 3112, 3112, 3116, 3120, 3126, 3135, 3140, 3779
Zero-point energy: 8.168 eV
Entropy at 298.15 K (vibrations below 60 cm^-1 counted as 60): 563.6 J/(mol K)
Rotational constants (GHz): 0.742, 0.377, 0.305

35
C[C@H](C[Si](C)(C)CCl)[C@H]1OCC[C@@H]1O
C -0.1950 -1.9522 1.8073
C -0.0107 -1.1997 0.4937
C 1.2957 -0.3955 0.4890
Si 1.8689 0.3420 -1.1386
C 1.4500 -0.7859 -2.5658
C 3.7038 0.6581 -1.0504
C 1.0461 2.0095 -1.4990
Cl 1.2047 3.1140 -0.0827
C -1.2109 -0.3197 0.1645
O -2.3407 -1.1638 -0.0554
C -3.4886 -0.5126 0.4761
C -2.9687 0.1758 1.7251
C -1.6270 0.7091 1.2426
O -1.8537 1.9963 0.6838
H -0.1968 -1.2682 2.6580
H 0.6236 -2.6556 1.9566
H -1.1301 -2.5093 1.8074
H 0.0340 -1.9421 -0.3090
H 1.2605 0.3935 1.2479
H 2.1073 -1.0598 0.8070
H 0.3742 -0.9487 -2.6466
H 1.9229 -1.7607 -2.4358
H 1.8005 -0.3722 -3.5126
H 4.2488 -0.2657 -0.8532
H 3.9400 1.3639 -0.2532
H 4.0773 1.0733 -1.9877
H 1.5321 2.5165 -2.3312
H -0.0172 1.9422 -1.7171
H -1.0127 0.2420 -0.7554
H -4.2433 -1.2726 0.6612
H -3.8786 0.2201 -0.2364
H -2.8194 -0.5595 2.5149
H -3.6005 0.9822 2.0890
H -0.8931 0.7762 2.0471
H -1.0033 2.4293 0.5589

**CC(C)[C@H]1N[C@@H]1C(C)(C)C, C9H19N**

Harmonic vibrations (cm^-1): 47, 85, 100, 151, 225, 226, 245, 249, 267, 272, 290, 322, 342, 362, 379, 448, 476, 500, 540, 758, 821, 875, 895, 926, 932, 951, 955, 962, 973, 1001, 1025, 1042, 1061, 1092, 1137, 1160, 1174, 1202, 1250, 1258, 1264, 1277, 1321, 1324, 1351, 1386, 1397, 1400, 1405, 1421, 1424, 1485, 1488, 1491, 1493, 1498, 1498, 1509, 1510, 1512, 1520, 1532, 3004, 3020, 3024, 3027, 3030, 3034, 3093, 3094, 3098, 3100, 3101, 3104, 3105, 3112, 3112, 3114, 3123, 3131, 3493
Zero-point energy: 7.278 eV
Entropy at 298.15 K (vibrations below 60 cm^-1 counted as 60): 447.5 J/(mol K)
Rotational constants (GHz): 2.357, 0.743, 0.667

29
CC(C)[C@H]1N[C@@H]1C(C)(C)C
C -2.0432 -1.9250 -0.2776
C -0.5536 -2.1071 -0.0117
C -0.3050 -3.2438 0.9731
C 0.0460 -0.8220 0.4954
N 1.5000 -0.5995 0.4028
C 0.5802 0.1789 -0.4471
C 0.5325 1.6812 -0.2512
C -0.7172 2.2100 -0.9513
C 0.4972 2.0595 1.2259
C 1.7836 2.2759 -0.8954
H -2.4904 -2.8481 -0.6464
H -2.5614 -1.6483 0.6425
H -2.2189 -1.1398 -1.0126
H -0.0565 -2.3475 -0.9584
H -0.7998 -3.0359 1.9235
H -0.6964 -4.1861 0.5903
H 0.7592 -3.3696 1.1718
H -0.3700 -0.4709 1.4344
H 1.9149 -1.3466 -0.1445
H 0.5419 -0.1167 -1.4934
H -0.6996 1.9748 -2.0170
H -0.7867 3.2935 -0.8469
H -1.6172 1.7684 -0.5204
H 1.3133 1.5807 1.7651
H 0.5976 3.1402 1.3311
H -0.4456 1.7687 1.6900
H 1.8339 2.0208 -1.9557
H 2.6789 1.8910 -0.4071
H 1.7823 3.3633 -0.8092

**CC(C)[C@]1([N+](=O)[O-])CSCN[C@@H](F)C1, C8H15FN2O2S**

Harmonic vibrations (cm^-1): 27, 59, 70, 117, 134, 168, 211, 223, 231, 248, 264, 313, 329, 364, 388, 410, 425, 443, 479, 490, 553, 613, 630, 661, 734, 749, 783, 802, 855, 879, 910, 934, 940, 969, 975, 980, 988, 1059, 1120, 1133, 1154, 1201, 1225, 1231, 1246, 1263, 1287, 1308, 1332, 1336, 1352, 1357, 1390, 1398, 1417, 1433, 1435, 1447, 1490, 1493, 1506, 1510, 1516, 1518, 1526, 1598, 3026, 3045, 3047, 3050, 3080, 3093, 3101, 3118, 3124, 3128, 3129, 3136, 3164, 3167, 3590
Zero-point energy: 6.548 eV
Entropy at 298.15 K (vibrations below 60 cm^-1 counted as 60): 493.5 J/(mol K)
Rotational constants (GHz): 0.819, 0.530, 0.436

29
CC(C)[C@]1([N+](=O)[O-])CSCN[C@@H](F)C1
C 0.8420 0.2098 -2.5725
C -0.0837 0.5154 -1.3965
C -0.6512 1.9245 -1.5432
C 0.5623 0.2401 -0.0126
N 1.7699 1.1815 0.1108
O 2.8324 0.8186 -0.3683
O 1.5859 2.2715 0.6295
C 1.0769 -1.2043 0.0396
S 1.4094 -1.8644 1.6791
C -0.3126 -2.0492 2.3182
N -1.3058 -1.6621 1.3433
C -1.6007 -0.2841 1.2496
F -2.2910 0.1738 2.3933
C -0.3641 0.5864 1.1515
H 1.2415 -0.8012 -2.5392
H 1.6810 0.9037 -2.6033
H 0.2826 0.3177 -3.5006
H -0.9151 -0.1952 -1.4362
H -1.4202 2.1482 -0.8067
H -1.1000 2.0259 -2.5304
H 0.1318 2.6772 -1.4531
H 0.3567 -1.8461 -0.4593
H 2.0258 -1.2720 -0.4830
H -0.4552 -3.0988 2.5566
H -0.3781 -1.4686 3.2393
H -2.1387 -2.2267 1.3985
H -2.2925 -0.1282 0.4227
H 0.1945 0.4862 2.0822
H -0.6836 1.6203 1.0906

**C=CCS(=O)(=O)NCC(F)(F)F, C5H8F3NO2S**

Harmonic vibrations (cm^-1): 33, 44, 76, 82, 101, 176, 210, 214, 255, 299, 336, 370, 378, 424, 496, 512, 525, 539, 583, 650, 667, 778, 845, 856, 903, 959, 961, 982, 1024, 1105, 1160, 1183, 1187, 1212, 1231, 1281, 1308, 1319, 1326, 1401, 1427, 1446, 1471, 1480, 1484, 1692, 3070, 3083, 3144, 3150, 3152, 3186, 3247, 3641
Zero-point energy: 3.885 eV
Entropy at 298.15 K (vibrations below 60 cm^-1 counted as 60): 469.5 J/(mol K)
Rotational constants (GHz): 1.213, 0.608, 0.486

20
C=CCS(=O)(=O)NCC(F)(F)F
C 0.1370 -1.9679 1.6531
C -1.0146 -1.6985 1.0404
C -1.5257 -0.3088 0.8492
S -1.4966 0.1755 -0.8641
O -1.9448 1.5291 -0.9310
O -2.1197 -0.8711 -1.6058
N 0.0669 0.1786 -1.3134
C 0.9149 1.3374 -1.2815
C 1.9255 1.2905 -0.1571
F 2.6851 0.1912 -0.2254
F 1.3392 1.2898 1.0462
F 2.7341 2.3491 -0.2130
H 0.7581 -1.1788 2.0548
H 0.4797 -2.9848 1.7742
H -1.6237 -2.4952 0.6343
H -2.5758 -0.2129 1.1279
H -0.9416 0.4280 1.3954
H 0.4351 -0.7067 -1.6161
H 0.2969 2.2231 -1.1546
H 1.4701 1.4322 -2.2134